Computed conformers (isolated molecules, atoms numbered as in the SMILES, hydrogens last, machine-learned potential, ±0.1 kcal/mol):

**OB(O)n1nnc(/N=C(/C=C\c2ccccc2)c2ncc[nH]2)n1**

conformer: shape | energy above the lowest (kcal/mol)
1: H24-O1-B2-O3 -180°; O1-B2-O3-H25 -180°; O1-B2-N4-N5 180°; N6-C7-N8-C9 -21°; N8-C9-C10-C11 37°; hydrogen bond N22-H···N6 1.83 Å | 0.00
2: H24-O1-B2-O3 0°; O1-B2-O3-H25 180°; O1-B2-N4-N5 -1°; N6-C7-N8-C9 50°; N8-C9-C10-C11 144°; hydrogen bond O3-H···N23 2.30 Å; hydrogen bond N22-H···N6 1.93 Å | 0.16
3: H24-O1-B2-O3 -180°; O1-B2-O3-H25 180°; O1-B2-N4-N5 -179°; N6-C7-N8-C9 116°; N8-C9-C10-C11 145° | 1.05

**OB(O)n1nnc(/N=C(\C=C/c2ccccc2)c2ncc[nH]2)n1**

1: H24-O1-B2-O3 -180°; O1-B2-O3-H25 180°; O1-B2-N4-N5 0°; N6-C7-N8-C9 55°; N8-C9-C10-C11 -133° | 0.00
2: H24-O1-B2-O3 -180°; O1-B2-O3-H25 180°; O1-B2-N4-N5 -1°; N6-C7-N8-C9 145°; N8-C9-C10-C11 -123° | 0.48
3: H24-O1-B2-O3 0°; O1-B2-O3-H25 180°; O1-B2-N4-N5 -1°; N6-C7-N8-C9 37°; N8-C9-C10-C11 125°; hydrogen bond O3-H···N23 2.30 Å | 1.43
4: H24-O1-B2-O3 0°; O1-B2-O3-H25 -180°; O1-B2-N4-N5 180°; N6-C7-N8-C9 155°; N8-C9-C10-C11 135° | 1.66
5: H24-O1-B2-O3 -180°; O1-B2-O3-H25 -178°; O1-B2-N4-N5 3°; N6-C7-N8-C9 51°; N8-C9-C10-C11 53° | 4.25

**OB(O)n1nnc(/N=C(\C=C\c2ccccc2)c2ncc[nH]2)n1**

1: H24-O1-B2-O3 180°; O1-B2-O3-H25 180°; O1-B2-N4-N5 -180°; N6-C7-N8-C9 -39°; N8-C9-C10-C11 176° | 0.00
2: H24-O1-B2-O3 -180°; O1-B2-O3-H25 -180°; O1-B2-N4-N5 -179°; N6-C7-N8-C9 44°; N8-C9-C10-C11 -179° | 0.03
3: H24-O1-B2-O3 -180°; O1-B2-O3-H25 -180°; O1-B2-N4-N5 179°; N6-C7-N8-C9 20°; N8-C9-C10-C11 -173° | 0.13
4: H24-O1-B2-O3 -179°; O1-B2-O3-H25 180°; O1-B2-N4-N5 -179°; N6-C7-N8-C9 -145°; N8-C9-C10-C11 -170° | 0.50
5: H24-O1-B2-O3 180°; O1-B2-O3-H25 0°; O1-B2-N4-N5 180°; N6-C7-N8-C9 -34°; N8-C9-C10-C11 177°; hydrogen bond O1-H···N23 2.30 Å | 1.44

**C=C[C@@H]1CCC[C@@H]1[N+](=O)[O-]**

1: C1-C2-C3-C4 -120°; C6-C7-N8-O9 147° | 0.00
2: C1-C2-C3-C4 -2°; C6-C7-N8-O9 148° | 0.22
3: C1-C2-C3-C4 -134°; C6-C7-N8-O9 166° | 1.39
4: C1-C2-C3-C4 1°; C6-C7-N8-O9 -2° | 1.83
5: C1-C2-C3-C4 101°; C6-C7-N8-O9 -175° | 3.13

**C=C[C@@H]1CCC[C@H]1[N+](=O)[O-]**

1: C1-C2-C3-C4 -121°; C6-C7-N8-O9 49° | 0.00
2: C1-C2-C3-C4 -7°; C6-C7-N8-O9 -143° | 0.34
3: C1-C2-C3-C4 -1°; C6-C7-N8-O9 17° | 0.60
4: C1-C2-C3-C4 118°; C6-C7-N8-O9 -116° | 0.73
5: C1-C2-C3-C4 111°; C6-C7-N8-O9 25° | 1.11

**CC(=O)NCC[N+](=O)[O-]**

1: C1-C2-N4-C5 175°; C2-N4-C5-C6 -76°; N4-C5-C6-N7 -63°; C5-C6-N7-O8 -16° | 0.00
2: C1-C2-N4-C5 178°; C2-N4-C5-C6 -78°; N4-C5-C6-N7 -64°; C5-C6-N7-O8 168° | 0.16
3: C1-C2-N4-C5 -176°; C2-N4-C5-C6 -76°; N4-C5-C6-N7 -178°; C5-C6-N7-O8 -141° | 2.77
4: C1-C2-N4-C5 -168°; C2-N4-C5-C6 103°; N4-C5-C6-N7 -61°; C5-C6-N7-O8 91° | 3.60

17
CC(=O)NCC[N+](=O)[O-] conformer 1, 0.00 kcal/mol
C -2.0826 -0.9198 1.3917
C -0.7349 -1.0618 0.7339
O 0.1717 -1.7094 1.2296
N -0.5804 -0.4156 -0.4541
C 0.7046 -0.3997 -1.1123
C 1.6703 0.5664 -0.4647
N 1.1859 1.9837 -0.5530
O 0.2984 2.2445 -1.3538
O 1.7287 2.7916 0.1788
H -2.8192 -0.4390 0.7524
H -2.4350 -1.9073 1.6766
H -1.9609 -0.3336 2.3004
H -1.2877 0.2217 -0.7713
H 0.5587 -0.1537 -2.1595
H 1.1400 -1.3942 -1.0359
H 1.7992 0.3611 0.5934
H 2.6432 0.5649 -0.9522

17
CC(=O)NCC[N+](=O)[O-] conformer 2, 0.16 kcal/mol
C 2.5546 0.6507 0.5435
C 1.3674 -0.2779 0.5463
O 1.4645 -1.4868 0.4213
N 0.1591 0.3234 0.7339
C -1.0548 -0.4566 0.7092
C -1.4927 -0.8066 -0.6945
N -1.8517 0.4119 -1.4933
O -2.0049 0.2508 -2.6905
O -1.9796 1.4770 -0.9046
H 2.3757 1.5234 -0.0829
H 3.4203 0.1092 0.1796
H 2.7502 0.9951 1.5580
H 0.0854 1.3223 0.6702
H -0.8674 -1.3924 1.2320
H -1.8356 0.0902 1.2290
H -2.3851 -1.4289 -0.7051
H -0.7053 -1.3048 -1.2520

17
CC(=O)NCC[N+](=O)[O-] conformer 3, 2.77 kcal/mol
C 1.2874 2.4161 -1.0354
C 0.2890 1.4556 -0.4434
O -0.5805 1.8085 0.3327
N 0.4110 0.1539 -0.8260
C -0.5464 -0.8377 -0.3884
C -0.2992 -1.2037 1.0665
N -1.2588 -2.2569 1.5161
O -1.7030 -2.1690 2.6475
O -1.5164 -3.1530 0.7239
H 1.7907 2.9372 -0.2251
H 0.7463 3.1555 -1.6211
H 2.0273 1.9292 -1.6666
H 1.1082 -0.0979 -1.5002
H -1.5531 -0.4344 -0.4902
H -0.4565 -1.7179 -1.0166
H -0.4377 -0.3532 1.7233
H 0.6917 -1.6324 1.2029

17
CC(=O)NCC[N+](=O)[O-] conformer 4, 3.60 kcal/mol
C 0.5272 2.2262 1.2059
C 0.5638 0.7243 1.1068
O 0.3131 -0.0034 2.0461
N 0.8916 0.2320 -0.1308
C 0.7218 -1.1646 -0.4376
C -0.5055 -1.4383 -1.2978
N -1.7305 -0.9931 -0.5757
O -2.1033 0.1559 -0.7732
O -2.2530 -1.7883 0.1852
H 1.1354 2.7122 0.4459
H -0.5065 2.5474 1.0848
H 0.8643 2.5208 2.1943
H 0.9556 0.8878 -0.8886
H 0.6340 -1.6883 0.5118
H 1.5924 -1.5492 -0.9687
H -0.6183 -2.5022 -1.4799
H -0.4820 -0.8792 -2.2285